Calculated reaction energies (isolated molecules, 298.15 K, ±0.6 kcal/mol)

reaction	type	ΔH (kcal/mol)
CC(Cl)c1cscc1Br + Cl ⇌ CCc1cscc1Br + ClCl	reverse of the chlorination of a saturated carbon	29.3
ClC1CCN(Cl)C1 + Cl ⇌ ClN1CCCC1 + ClCl	reverse of the chlorination of a saturated carbon	29.4
CC(Br)(c1ccncc1)C1CC1 ⇌ C=C(c1ccncc1)C1CC1 + Br	reverse of the addition of hydrogen bromide to the C=C bond	15.5
NNC1CC1S(=O)(=O)NC1CCSCS1=O + O ⇌ NNC1CC1S(=O)(=O)NC1CCSCS1 + OO	reverse of the oxidation of the sulfur atom with hydrogen peroxide	52.3